Geometry and vibrations, calculated (gas phase, Å, at the energy minimum)

CC[C@@H]1SCC[C@@H]2[C@H]([C@@H](C)c3ccccc3)SCN[C@@]12O, C17H25NOS2

Harmonic vibrations (cm^-1): 4, 45, 62, 74, 93, 103, 123, 156, 165, 208, 219, 226, 234, 250, 263, 271, 284, 294, 307, 312, 352, 367, 386, 418, 437, 456, 459, 479, 502, 547, 564, 605, 619, 631, 685, 690, 708, 710, 716, 764, 771, 779, 806, 832, 836, 854, 872, 900, 927, 931, 945, 970, 983, 1000, 1002, 1007, 1021, 1047, 1052, 1057, 1061, 1075, 1084, 1090, 1105, 1121, 1131, 1144, 1149, 1168, 1172, 1187, 1205, 1226, 1230, 1238, 1254, 1270, 1283, 1299, 1318, 1322, 1328, 1331, 1342, 1354, 1356, 1370, 1380, 1388, 1392, 1408, 1415, 1422, 1472, 1485, 1487, 1490, 1495, 1502, 1506, 1509, 1511, 1515, 1533, 1630, 1652, 3014, 3020, 3028, 3031, 3041, 3041, 3043, 3047, 3051, 3060, 3083, 3091, 3104, 3108, 3113, 3114, 3120, 3130, 3177, 3185, 3195, 3204, 3212, 3526, 3701
Zero-point energy: 249.1 kcal/mol
Entropy at 298.15 K (vibrations below 60 cm^-1 counted as 60): 604.7 J/(mol K)
Rotational constants (GHz): 0.454, 0.187, 0.176

46
C17H25NOS2
C 2.878 -3.922 -1.776
C 1.677 -3.137 -1.263
C 1.896 -1.624 -1.249
S 3.350 -1.271 -0.217
C 3.422 0.506 -0.512
C 2.121 1.187 -0.132
C 0.926 0.694 -0.951
C -0.264 1.670 -0.783
C -0.675 2.153 0.642
C -1.086 3.624 0.535
C -1.737 1.365 1.380
C -3.097 1.519 1.092
C -4.060 0.799 1.791
C -3.685 -0.075 2.805
C -2.339 -0.213 3.124
C -1.380 0.505 2.418
S -1.643 1.157 -1.837
C -1.712 -0.548 -1.271
N -0.460 -1.240 -1.542
C 0.666 -0.817 -0.747
O 0.419 -1.117 0.624
H 2.627 -4.978 -1.864
H 3.181 -3.565 -2.761
H 3.737 -3.834 -1.114
H 1.404 -3.473 -0.261
H 0.834 -3.349 -1.921
H 2.120 -1.288 -2.264
H 3.662 0.675 -1.563
H 4.251 0.878 0.088
H 2.224 2.265 -0.287
H 1.942 1.032 0.933
H 1.192 0.784 -2.010
H 0.087 2.576 -1.284
H 0.222 2.111 1.261
H -0.243 4.233 0.206
H -1.433 4.002 1.495
H -1.891 3.750 -0.190
H -3.408 2.192 0.308
H -5.105 0.928 1.545
H -4.434 -0.633 3.349
H -2.034 -0.879 3.919
H -0.334 0.383 2.665
H -1.991 -0.564 -0.216
H -2.499 -1.026 -1.852
H -0.612 -2.223 -1.358
H 1.283 -1.209 1.048

CC[C@@H]1SCC[C@@H]2[C@H]([C@H](C)c3ccccc3)SCN[C@]12O, C17H25NOS2

Harmonic vibrations (cm^-1): 29, 39, 55, 69, 89, 99, 108, 145, 177, 184, 202, 214, 232, 236, 254, 263, 276, 279, 296, 305, 311, 356, 374, 388, 413, 429, 460, 481, 508, 547, 570, 583, 627, 631, 680, 684, 701, 715, 731, 741, 764, 785, 787, 808, 837, 862, 864, 898, 928, 930, 947, 975, 990, 1005, 1007, 1017, 1032, 1035, 1050, 1056, 1073, 1077, 1103, 1106, 1114, 1116, 1132, 1148, 1150, 1173, 1179, 1184, 1199, 1215, 1223, 1235, 1250, 1265, 1290, 1296, 1306, 1313, 1318, 1322, 1333, 1346, 1352, 1371, 1378, 1383, 1392, 1414, 1417, 1419, 1472, 1473, 1486, 1489, 1496, 1499, 1500, 1503, 1506, 1515, 1531, 1630, 1651, 2975, 2998, 3034, 3035, 3036, 3038, 3045, 3053, 3063, 3084, 3094, 3100, 3107, 3112, 3114, 3125, 3131, 3145, 3166, 3167, 3185, 3194, 3207, 3526, 3816
Zero-point energy: 248.7 kcal/mol
Entropy at 298.15 K (vibrations below 60 cm^-1 counted as 60): 614.6 J/(mol K)
Rotational constants (GHz): 0.376, 0.202, 0.166

46
C17H25NOS2
C 0.334 3.180 3.926
C 1.040 1.988 3.294
C 0.154 1.239 2.301
S -1.141 0.365 3.217
C -2.038 -0.267 1.786
C -1.153 -1.132 0.907
C 0.037 -0.375 0.317
C 0.870 -1.249 -0.639
C 0.077 -1.808 -1.833
C 0.992 -2.530 -2.823
C -0.689 -0.705 -2.529
C -2.075 -0.767 -2.654
C -2.785 0.248 -3.290
C -2.113 1.346 -3.812
C -0.727 1.417 -3.701
C -0.023 0.399 -3.068
S 1.656 -2.619 0.268
C 2.531 -1.554 1.470
N 1.703 -0.631 2.197
C 0.950 0.294 1.381
O 1.934 1.066 0.697
H -0.546 2.872 4.489
H 1.003 3.707 4.605
H 0.008 3.888 3.162
H 1.378 1.294 4.064
H 1.930 2.316 2.759
H -0.346 1.964 1.648
H -2.875 -0.841 2.181
H -2.445 0.578 1.226
H -0.801 -1.993 1.476
H -1.760 -1.517 0.085
H -0.372 0.451 -0.283
H 1.685 -0.639 -1.035
H -0.650 -2.532 -1.456
H 0.413 -2.895 -3.670
H 1.756 -1.850 -3.203
H 1.496 -3.372 -2.354
H -2.606 -1.621 -2.251
H -3.860 0.179 -3.377
H -2.661 2.137 -4.305
H -0.194 2.264 -4.111
H 1.055 0.465 -2.995
H 3.019 -2.229 2.168
H 3.290 -0.995 0.929
H 1.066 -1.108 2.824
H 1.484 1.570 0.013

CC[C@@H]1SCCC[C@@H]2SCCCC[C@@H]12, C12H22S2

Harmonic vibrations (cm^-1): 58, 70, 88, 131, 145, 188, 192, 228, 244, 255, 268, 273, 292, 306, 328, 365, 407, 434, 475, 488, 556, 559, 671, 686, 702, 751, 793, 816, 824, 843, 879, 887, 899, 921, 933, 960, 996, 1020, 1042, 1056, 1062, 1070, 1103, 1106, 1120, 1124, 1150, 1163, 1184, 1224, 1227, 1246, 1259, 1271, 1277, 1288, 1300, 1318, 1329, 1336, 1342, 1350, 1370, 1374, 1386, 1390, 1399, 1401, 1412, 1415, 1462, 1476, 1483, 1484, 1491, 1497, 1499, 1501, 1502, 1515, 3014, 3017, 3019, 3020, 3021, 3026, 3033, 3033, 3036, 3037, 3046, 3065, 3066, 3068, 3072, 3081, 3082, 3087, 3096, 3101, 3110, 3126
Zero-point energy: 203.3 kcal/mol
Entropy at 298.15 K (vibrations below 60 cm^-1 counted as 60): 499.2 J/(mol K)
Rotational constants (GHz): 0.820, 0.419, 0.328

36
C12H22S2
C 0.984 1.328 -3.379
C 1.050 0.282 -2.278
C 0.255 0.647 -1.024
S 0.858 2.157 -0.212
C 2.516 1.689 0.345
C 2.634 0.273 0.889
C 1.571 -0.163 1.893
C 0.118 -0.270 1.382
S -0.688 -1.480 2.476
C -2.389 -0.867 2.451
C -3.175 -1.153 1.182
C -2.569 -0.575 -0.094
C -1.278 -1.274 -0.543
C 0.031 -0.600 -0.114
H -0.047 1.491 -3.694
H 1.381 2.282 -3.036
H 1.555 1.011 -4.251
H 0.659 -0.668 -2.653
H 2.090 0.094 -2.002
H -0.734 0.991 -1.348
H 3.231 1.835 -0.465
H 2.748 2.419 1.122
H 3.610 0.188 1.374
H 2.657 -0.430 0.057
H 1.870 -1.149 2.258
H 1.580 0.498 2.762
H -0.397 0.672 1.563
H -2.871 -1.339 3.306
H -2.353 0.207 2.648
H -4.181 -0.744 1.317
H -3.285 -2.233 1.064
H -3.313 -0.667 -0.886
H -2.400 0.499 0.036
H -1.286 -2.302 -0.177
H -1.264 -1.338 -1.634
H 0.831 -1.312 -0.338

CC[C@@H]1SCCC[C@H]2SCCCC[C@H]12, C12H22S2

Harmonic vibrations (cm^-1): 48, 69, 100, 122, 152, 173, 187, 195, 224, 249, 267, 281, 314, 324, 328, 377, 413, 431, 466, 496, 502, 612, 669, 679, 698, 747, 768, 806, 812, 848, 860, 901, 928, 944, 949, 966, 1001, 1026, 1042, 1050, 1066, 1072, 1096, 1110, 1124, 1137, 1148, 1163, 1176, 1207, 1215, 1243, 1251, 1268, 1280, 1285, 1313, 1315, 1330, 1337, 1342, 1354, 1370, 1376, 1384, 1388, 1398, 1402, 1409, 1414, 1466, 1471, 1483, 1487, 1491, 1495, 1501, 1504, 1508, 1516, 3008, 3018, 3022, 3024, 3026, 3028, 3031, 3034, 3035, 3036, 3048, 3051, 3063, 3068, 3072, 3072, 3079, 3080, 3091, 3098, 3111, 3124
Zero-point energy: 203.2 kcal/mol
Entropy at 298.15 K (vibrations below 60 cm^-1 counted as 60): 500.5 J/(mol K)
Rotational constants (GHz): 0.778, 0.404, 0.323

36
C12H22S2
C -0.125 3.356 -1.992
C 0.401 1.950 -1.753
C -0.136 1.328 -0.462
S 0.657 2.128 0.971
C -0.769 2.215 2.073
C -1.261 0.873 2.586
C -1.733 -0.128 1.529
C -0.618 -0.892 0.791
S -1.413 -2.470 0.304
C -0.049 -3.599 -0.041
C 1.027 -3.114 -1.000
C 1.902 -2.018 -0.392
C 1.471 -0.583 -0.684
C 0.002 -0.202 -0.449
H -1.213 3.351 -2.079
H 0.281 3.775 -2.912
H 0.145 4.015 -1.168
H 1.493 1.961 -1.732
H 0.113 1.302 -2.586
H -1.194 1.589 -0.391
H -0.450 2.840 2.907
H -1.567 2.746 1.552
H -0.475 0.409 3.187
H -2.100 1.069 3.260
H -2.336 -0.873 2.050
H -2.405 0.353 0.814
H 0.161 -1.124 1.520
H -0.555 -4.478 -0.442
H 0.415 -3.893 0.903
H 0.574 -2.776 -1.935
H 1.651 -3.977 -1.244
H 1.964 -2.180 0.687
H 2.924 -2.123 -0.762
H 2.095 0.080 -0.077
H 1.709 -0.364 -1.727
H -0.584 -0.547 -1.308

CC[C@@H]1SO[C@]2(N)[C@@](N)(S)CNC[C@@]12F, C8H16FN3OS2

Harmonic vibrations (cm^-1): 79, 95, 107, 142, 167, 178, 202, 223, 249, 257, 264, 292, 299, 317, 324, 351, 371, 391, 400, 417, 428, 437, 470, 539, 551, 593, 652, 669, 723, 748, 787, 815, 827, 849, 892, 913, 921, 943, 960, 971, 1003, 1050, 1061, 1083, 1097, 1119, 1136, 1151, 1162, 1180, 1206, 1254, 1266, 1275, 1304, 1319, 1331, 1339, 1357, 1377, 1401, 1421, 1424, 1483, 1487, 1490, 1501, 1508, 1512, 1663, 1665, 2708, 3012, 3018, 3030, 3034, 3058, 3097, 3099, 3109, 3118, 3126, 3481, 3493, 3563, 3571, 3574
Zero-point energy: 159.4 kcal/mol
Entropy at 298.15 K (vibrations below 60 cm^-1 counted as 60): 504.9 J/(mol K)
Rotational constants (GHz): 0.913, 0.395, 0.334

31
C8H16FN3OS2
C -1.893 3.279 1.506
C -1.882 1.823 1.064
C -0.489 1.369 0.666
S 0.174 2.317 -0.774
O 0.719 0.961 -1.623
C 0.921 -0.089 -0.666
N 2.023 0.148 0.222
C 1.097 -1.448 -1.390
N 0.102 -1.730 -2.396
S 2.768 -1.577 -2.140
C 1.033 -2.532 -0.303
N -0.241 -2.430 0.399
C -0.399 -1.195 1.162
C -0.385 -0.061 0.159
F -1.467 -0.243 -0.695
H -1.223 3.440 2.352
H -1.574 3.935 0.694
H -2.893 3.588 1.805
H -2.228 1.186 1.883
H -2.559 1.674 0.225
H 0.193 1.500 1.508
H 2.032 1.117 0.516
H 2.884 -0.026 -0.285
H -0.759 -1.976 -1.921
H -0.090 -0.891 -2.929
H 2.506 -0.737 -3.147
H 1.076 -3.499 -0.802
H 1.901 -2.427 0.357
H -0.383 -3.235 0.990
H 0.397 -1.024 1.894
H -1.362 -1.218 1.671